Computed conformers of N#Cc1ccc(/C=C(\O)CC(N)=O)cc1 (isolated molecules, atoms numbered as in the SMILES, hydrogens last, from a machine-learned potential, ±0.4 kJ/mol):

{"conformer": "1", "shape": "C5-C6-C7-C8 2°; C7-C8-O9-H19 162°; C7-C8-C10-C11 -135°; C8-C10-C11-N12 134°; C10-C11-N12-H22 -180°; hydrogen bond O9-H···O13 1.79 Å", "delta_e_kj_per_mol": 0.0}
{"conformer": "2", "shape": "C5-C6-C7-C8 -43°; C7-C8-O9-H19 -5°; C7-C8-C10-C11 -108°; C8-C10-C11-N12 -46°; C10-C11-N12-H22 -180°", "delta_e_kj_per_mol": 17.5}